# Reaction energies (computed, isolated molecules, 298.15 K, ±3 kJ/mol)

reaction                                                                                           type                                              heat of reaction (kJ/mol)
C#Cc1cccc(CCOC)c1 + C ⇌ C#Cc1cccc(CC)c1 + COC                                                      exchange of groups with methane                   24.1
C#Cc1cccc(CCOC)c1 + C ⇌ C#Cc1cccc(C)c1 + CCOC                                                      exchange of groups with methane                   11.0
C#Cc1cccc(CCOC)c1 + O[N+](=O)[O-] ⇌ C#Cc1cc(CCOC)cc([N+](=O)[O-])c1 + O                            nitration of the aromatic ring with nitric acid   -126.4
C#Cc1cccc(CCOC)c1 + [H][H] ⇌ C=Cc1cccc(CCOC)c1                                                     hydrogenation of the C#C bond to C=C              -170.5
C#Cc1cccc(CCOC)c1 + ClCl ⇌ C#Cc1cccc(C(Cl)COC)c1 + Cl                                              chlorination of a saturated carbon                -119.8
C#Cc1cccc(CCOC)c1 + ClCl ⇌ C#Cc1cccc(CC(Cl)OC)c1 + Cl                                              chlorination of a saturated carbon                -145.9
C#Cc1cccc(CCOC)c1 + ClCl ⇌ C#Cc1cc(Cl)cc(CCOC)c1 + Cl                                              chlorination of the aromatic ring                 -122.2
C#Cc1cccc(CCOC)c1 + O[N+](=O)[O-] ⇌ C#Cc1cc(CCOC)ccc1[N+](=O)[O-] + O                              nitration of the aromatic ring with nitric acid   -109.1
C=C(C)Cc1cccc(-c2ccc(OC)cc2)c1 + O ⇌ COc1ccc(-c2cccc(CC(C)(C)O)c2)cc1                              addition of water to the C=C bond                 -58.7
C=C(C)Cc1cccc(-c2ccc(OC)cc2)c1 + Cl ⇌ COc1ccc(-c2cccc(CC(C)CCl)c2)cc1                              addition of hydrogen chloride to the C=C bond     -59.8
C=C(C)Cc1cccc(-c2ccc(OC)cc2)c1 + Br ⇌ COc1ccc(-c2cccc(CC(C)CBr)c2)cc1                              addition of hydrogen bromide to the C=C bond      -65.3
C=C(C)Cc1cccc(-c2ccc(OC)cc2)c1 + ClCl ⇌ C=C(C)Cc1cccc(-c2ccc(OCCl)cc2)c1 + Cl                      chlorination of a saturated carbon                -126.0
C=C(C)Cc1cccc(-c2ccc(OC)cc2)c1 + O[N+](=O)[O-] ⇌ C=C(C)Cc1ccc([N+](=O)[O-])c(-c2ccc(OC)cc2)c1 + O  nitration of the aromatic ring with nitric acid   -111.3
C=C(C)Cc1cccc(-c2ccc(OC)cc2)c1 + ClCl ⇌ C=C(C)Cc1cc(-c2ccc(OC)cc2)ccc1Cl + Cl                      chlorination of the aromatic ring                 -124.5
C=C(C)Cc1cccc(-c2ccc(OC)cc2)c1 + [H][H] ⇌ COc1ccc(-c2cccc(CC(C)C)c2)cc1                            hydrogenation of the C=C bond                     -118.8
C=C(C)Cc1cccc(-c2ccc(OC)cc2)c1 + O ⇌ COc1ccc(-c2cccc(CC(C)CO)c2)cc1                                addition of water to the C=C bond                 -27.2
C=C(C)c1cccc(CC(C)C)c1 + O ⇌ CC(C)Cc1cccc(C(C)(C)O)c1                                              addition of water to the C=C bond                 -44.6
C=C(C)c1cccc(CC(C)C)c1 + C=CC=C ⇌ CC(C)Cc1cccc(C2(C)CC=CCC2)c1                                     Diels-Alder reaction with 1,3-butadiene           -152.6
C=C(C)c1cccc(CC(C)C)c1 + Cl ⇌ CC(C)Cc1cccc(C(C)(C)Cl)c1                                            addition of hydrogen chloride to the C=C bond     -59.8
C=C(C)c1cccc(CC(C)C)c1 + Br ⇌ CC(C)Cc1cccc(C(C)CBr)c1                                              addition of hydrogen bromide to the C=C bond      -59.0
C=C(C)c1cccc(CC(C)C)c1 + ClCl ⇌ C=C(CCl)c1cccc(CC(C)C)c1 + Cl                                      chlorination of a saturated carbon                -112.9
C=C(C)c1cccc(CC(C)C)c1 + O[N+](=O)[O-] ⇌ C=C(C)c1cccc(CC(C)C)c1[N+](=O)[O-] + O                    nitration of the aromatic ring with nitric acid   -111.6
C=C(C)c1cccc(CC(C)C)c1 + O ⇌ CC(C)Cc1cccc(C(C)CO)c1                                                addition of water to the C=C bond                 -27.3
C=C(C)c1cccc(CC(C)C)c1 + ClCl ⇌ C=C(C)c1cc(CC(C)C)ccc1Cl + Cl                                      chlorination of the aromatic ring                 -117.3
C=CCCc1cccc(C2CC2)c1 + Cl ⇌ CC(Cl)CCc1cccc(C2CC2)c1                                                addition of hydrogen chloride to the C=C bond     -81.8
C=CCCc1cccc(C2CC2)c1 + C ⇌ C=CCC + Cc1cccc(C2CC2)c1                                                exchange of groups with methane                   12.7
C=CCCc1cccc(C2CC2)c1 + [H][H] ⇌ CCCCc1cccc(C2CC2)c1                                                hydrogenation of the C=C bond                     -126.2
C=CCCc1cccc(C2CC2)c1 + C=CC=C ⇌ C1=CCC(CCc2cccc(C3CC3)c2)CC1                                       Diels-Alder reaction with 1,3-butadiene           -165.1
C=CCCc1cccc(C2CC2)c1 + O[N+](=O)[O-] ⇌ C=CCCc1cccc(C2CC2)c1[N+](=O)[O-] + O                        nitration of the aromatic ring with nitric acid   -116.4
C=CCCc1cccc(C2CC2)c1 + Br ⇌ CC(Br)CCc1cccc(C2CC2)c1                                                addition of hydrogen bromide to the C=C bond      -84.4
C=CCCc1cccc(C2CC2)c1 + [H][H] ⇌ C=CCCc1cccc(C(C)C)c1                                               opening of the three-membered ring with hydrogen  -153.2
C=CCCc1cccc(C2CC2)c1 + C ⇌ C=C + CCCc1cccc(C2CC2)c1                                                exchange of groups with methane                   21.1